# Conformers of C(=C/[C@@H]1CCNCC[C@@H]2c3ncncc3[C@H]12)/c1ccccc1, computed (isolated molecules, atoms numbered as in the SMILES, hydrogens last, ±0.4 kJ/mol)

conformer: shape, relative energy (kJ/mol)
1: C1-C2-C3-C4 -141°; C2-C1-C17-C18 51°, 0.00
2: C1-C2-C3-C4 -132°; C2-C1-C17-C18 140°, 4.61
3: C1-C2-C3-C4 -120°; C2-C1-C17-C18 51°, 12.79